Bond strengths of CC(=O)NC1CS1 (calculated, gas phase, 298.15 K, some bonds left out, machine-learned potential, ±1.8 kJ/mol):

| bond | radicals formed | bond dissociation enthalpy (kJ/mol) |
| --- | --- | --- |
| C-H | CC(=O)NC1[CH]S1 + hydrogen atom, [H] | 413 |
| C-H | [CH2]C(=O)NC1CS1 + hydrogen atom, [H] | 412 |
| C-H | CC(=O)N[C]1CS1 + hydrogen atom, [H] | 408 |
| C-N | CC([NH])=O + [CH]1CS1 | 404 |
| C-C | methyl radical, [CH3] + O=[C]NC1CS1 | 371 |